**Enthalpies of isomers, computed (gas phase, 298.15 K, machine-learned potential, ±0.2 kcal/mol)**

C9H7ClFN

{"isomer": "C=C/C=C/c1c(Cl)ccnc1F", "enthalpy_above_the_lowest_of_these_kcal_per_mol": 0.0}
{"isomer": "C=C/C=C\\c1c(Cl)ccnc1F", "enthalpy_above_the_lowest_of_these_kcal_per_mol": 2.5}

C8H12O3S

{"isomer": "C=C[C@H](CC(=O)O)OC/C=C/S", "enthalpy_above_the_lowest_of_these_kcal_per_mol": 0.0}
{"isomer": "C=C[C@H](CC(=O)O)OC/C=C\\S", "enthalpy_above_the_lowest_of_these_kcal_per_mol": 0.4}

C9H8O2S

{"isomer": "C=C(/C=C/C(=O)O)c1cccs1", "enthalpy_above_the_lowest_of_these_kcal_per_mol": 0.0}
{"isomer": "C=C(/C=C\\C(=O)O)c1cccs1", "enthalpy_above_the_lowest_of_these_kcal_per_mol": 5.2}

C7H13ClSi

{"isomer": "C=C(Cl)/C=C/[Si](C)(C)C", "enthalpy_above_the_lowest_of_these_kcal_per_mol": 0.0}
{"isomer": "C=C(/C=C/Cl)[Si](C)(C)C", "enthalpy_above_the_lowest_of_these_kcal_per_mol": 3.0}
{"isomer": "C[Si](C)(C)C#CCCCl", "enthalpy_above_the_lowest_of_these_kcal_per_mol": 6.5}
{"isomer": "C[Si](C)(C)[C@H]1C=C(Cl)C1", "enthalpy_above_the_lowest_of_these_kcal_per_mol": 11.0}
{"isomer": "C[Si](C)(C)CC#CCCl", "enthalpy_above_the_lowest_of_these_kcal_per_mol": 14.5}

C9H12O2

{"isomer": "C=CC(C=C)O/C=C/C(C)=O", "enthalpy_above_the_lowest_of_these_kcal_per_mol": 0.0}
{"isomer": "C=CC(C=C)O/C=C\\C(C)=O", "enthalpy_above_the_lowest_of_these_kcal_per_mol": 1.6}

C8H12ClF2NS

{"isomer": "FC(F)[C@]12CCS[C@H]1CN[C@H](Cl)C2", "enthalpy_above_the_lowest_of_these_kcal_per_mol": 0.0}
{"isomer": "FC(F)[C@]12CCS[C@H]1CN[C@@H](Cl)C2", "enthalpy_above_the_lowest_of_these_kcal_per_mol": 0.3}
{"isomer": "FC(F)[C@]12CCS[C@@H]1CN[C@H](Cl)C2", "enthalpy_above_the_lowest_of_these_kcal_per_mol": 4.7}
{"isomer": "FC(F)[C@]12CCS[C@@H]1CN[C@@H](Cl)C2", "enthalpy_above_the_lowest_of_these_kcal_per_mol": 5.4}